Computed vibrations (isolated molecules, harmonic):

CSCNC(=O)[C@H](N)S(C)(=O)=O, C5H12N2O3S2

Harmonic vibrations (cm^-1): 36, 49, 65, 78, 105, 147, 178, 189, 211, 229, 253, 286, 306, 328, 334, 350, 417, 480, 513, 562, 586, 666, 700, 722, 769, 789, 800, 853, 938, 959, 981, 984, 993, 1044, 1082, 1132, 1167, 1204, 1231, 1256, 1286, 1330, 1352, 1357, 1369, 1408, 1448, 1464, 1468, 1477, 1495, 1564, 1671, 1737, 3049, 3065, 3081, 3100, 3143, 3148, 3151, 3165, 3206, 3482, 3584, 3600
Zero-point energy: 118.9 kcal/mol
Entropy at 298.15 K (vibrations below 60 cm^-1 counted as 60): 501.0 J/(mol K)
Rotational constants (GHz): 1.349, 0.414, 0.398

CSCNC(=O)[C@H](N)SC, C5H12N2OS2

Harmonic vibrations (cm^-1): 45, 59, 80, 92, 119, 157, 182, 183, 220, 236, 280, 300, 336, 346, 419, 502, 516, 634, 698, 722, 733, 771, 789, 854, 859, 961, 979, 991, 993, 1044, 1073, 1141, 1202, 1246, 1263, 1289, 1332, 1360, 1364, 1413, 1470, 1471, 1476, 1488, 1499, 1553, 1633, 1746, 3043, 3050, 3065, 3079, 3135, 3142, 3147, 3149, 3151, 3509, 3609, 3624
Zero-point energy: 112.7 kcal/mol
Entropy at 298.15 K (vibrations below 60 cm^-1 counted as 60): 474.3 J/(mol K)
Rotational constants (GHz): 1.557, 0.602, 0.517

CSCNC(=O)[C@H](N)[N+](=O)[O-], C4H9N3O3S

Harmonic vibrations (cm^-1): 28, 46, 64, 87, 95, 154, 185, 230, 271, 304, 315, 328, 400, 446, 513, 583, 648, 673, 712, 738, 762, 801, 867, 876, 926, 962, 977, 1045, 1086, 1144, 1240, 1246, 1278, 1294, 1332, 1367, 1398, 1418, 1464, 1474, 1488, 1556, 1628, 1674, 1767, 3051, 3083, 3139, 3141, 3149, 3155, 3512, 3604, 3608
Zero-point energy: 96.3 kcal/mol
Entropy at 298.15 K (vibrations below 60 cm^-1 counted as 60): 464.2 J/(mol K)
Rotational constants (GHz): 1.812, 0.523, 0.503

C[Si](C)(C)[C@H](N)C(=O)NC[C@H]1CO1, C8H18N2O2Si

Harmonic vibrations (cm^-1): 31, 40, 59, 74, 88, 124, 151, 157, 170, 182, 203, 206, 218, 223, 239, 258, 268, 321, 324, 362, 527, 541, 611, 636, 666, 684, 698, 704, 711, 737, 772, 788, 802, 855, 866, 872, 877, 880, 904, 974, 1012, 1061, 1100, 1107, 1122, 1161, 1171, 1183, 1241, 1266, 1282, 1286, 1290, 1294, 1305, 1330, 1404, 1447, 1455, 1462, 1464, 1468, 1474, 1481, 1506, 1534, 1557, 1669, 1715, 3001, 3023, 3024, 3026, 3029, 3104, 3107, 3107, 3108, 3110, 3112, 3124, 3129, 3137, 3223, 3506, 3591, 3593
Zero-point energy: 164.0 kcal/mol
Entropy at 298.15 K (vibrations below 60 cm^-1 counted as 60): 548.9 J/(mol K)
Rotational constants (GHz): 1.138, 0.398, 0.379